## Reaction thermochemistry, computed (isolated molecules, 298.15 K, ±0.03 eV)

reaction	reaction enthalpy (eV)
CC(=O)CCCC#N + C (methane) → CCC#N + CCC(C)=O (2-butanone)	0.171
CC(=O)CCCC#N + O (water) → CC(O)(O)CCCC#N	-0.176
CC(=O)CCCC#N + C (methane) → CC=O (acetaldehyde) + CCCCC#N	0.467
CC(=O)CCCC#N + CO (methanol) → COC(C)(O)CCCC#N	-0.323
CC(=O)CCCC#N + ClCl (chlorine) → CC(=O)CC(Cl)CC#N + Cl (hydrogen chloride)	-1.241
CC(=O)CCCC#N + O (water) → CC(=O)CCCC(N)=O	-0.744
CC(=O)CCCC#N + [H][H] (hydrogen) → CC(O)CCCC#N	-0.528
CC(=O)CCCC#N + ClCl (chlorine) → CC(=O)CCC(Cl)C#N + Cl (hydrogen chloride)	-1.044
CC(=O)CCCC(N)=O + C (methane) → CC(C)=O (acetone) + CCCC(N)=O	0.190
CC(=O)CCCC(N)=O + [H][H] (hydrogen) → CC(O)CCCC(N)=O	-0.564
CC(=O)CCCC(N)=O + O (water) → CC(=O)CCCC(=O)O + N (ammonia)	0.051
CC(=O)CCCC(N)=O + NO (hydroxylamine) → CC(CCCC(N)=O)=NO + O (water)	-0.479
CC(=O)CCCC(N)=O + CO (methanol) → COC(C)(O)CCCC(N)=O	-0.287
CC(=O)CCCC(N)=O + CN (methylamine) → CN=C(C)CCCC(N)=O + O (water)	-0.065
CC(=O)CCCC(N)=O + C#N (hydrogen cyanide) → CC(O)(C#N)CCCC(N)=O	-0.480
CC(=O)CCCC(N)=O + ClCl (chlorine) → CC(=O)CCC(Cl)C(N)=O + Cl (hydrogen chloride)	-1.276
CC(=O)CCCC1CC1 + [H][H] (hydrogen) → CCCCCCC(C)=O	-1.554
CC(=O)CCCC1CC1 + NO (hydroxylamine) → CC(CCCC1CC1)=NO + O (water)	-0.451
CC(=O)CCCC1CC1 + CN (methylamine) → CN=C(C)CCCC1CC1 + O (water)	0.038
CC(=O)CCCC1CC1 + C (methane) → CC(C)=O (acetone) + CCCC1CC1	0.133
CC(=O)CCCC1CC1 + C#N (hydrogen cyanide) → CC(O)(C#N)CCCC1CC1	-0.448
CC(=O)CCCC1CC1 + [H][H] (hydrogen) → CC(=O)CCCC(C)C	-1.610
CC(=O)CCCC1CC1 + [H][H] (hydrogen) → CC(O)CCCC1CC1	-0.545
CC(=O)CCCC1CC1 + ClCl (chlorine) → CC(=O)CCCC1(Cl)CC1 + Cl (hydrogen chloride)	-1.359
CC(=O)CCCCCl + ClCl (chlorine) → CC(=O)CC(Cl)CCCl + Cl (hydrogen chloride)	-1.334
CC(=O)CCCCCl + C#N (hydrogen cyanide) → CC(O)(C#N)CCCCCl	-0.447
CC(=O)CCCCCl + O (water) → CC(O)(O)CCCCCl	-0.202
CC(=O)CCCCCl + C (methane) → CC=O (acetaldehyde) + CCCCCCl	0.424
CC(=O)CCCCCl + CN (methylamine) → CN=C(C)CCCCCl + O (water)	0.005
CC(=O)CCCCCl + O (water) → CC(=O)CCCCO + Cl (hydrogen chloride)	0.187
CC(=O)CCCCCl + NO (hydroxylamine) → CC(CCCCCl)=NO + O (water)	-0.467
CC(=O)CCCCCl → C=CCCC(C)=O + Cl (hydrogen chloride)	0.640
CC(=O)CCCCO → C=CCCC(C)=O + O (water)	0.454
CC(=O)CCCCO + CO (methanol) → COC(C)(O)CCCCO	-0.240
CC(=O)CCCCO + NO (hydroxylamine) → CC(CCCCO)=NO + O (water)	-0.428
CC(=O)CCCCO + ClCl (chlorine) → O=C(CCl)CCCCO + Cl (hydrogen chloride)	-1.043
CC(=O)CCCCO + CN (methylamine) → CN=C(C)CCCCO + O (water)	-0.054
CC(=O)CCCCO + [H][H] (hydrogen) → CC(O)CCCCO	-0.507
CC(=O)CCCCO + ClCl (chlorine) → CC(=O)C(Cl)CCCO + Cl (hydrogen chloride)	-1.194
CC(=O)CCCCO + O (water) → CC(O)(O)CCCCO	-0.102
CC(=O)CCCCl + NO (hydroxylamine) → CC(CCCCl)=NO + O (water)	-0.412
CC(=O)CCCCl + [H][H] (hydrogen) → CC(O)CCCCl	-0.555
CC(=O)CCCCl + CN (methylamine) → CN=C(C)CCCCl + O (water)	0.000
CC(=O)CCCCl + ClCl (chlorine) → CC(=O)CC(Cl)CCl + Cl (hydrogen chloride)	-1.250
CC(=O)CCCCl + O (water) → CC(=O)CCCO + Cl (hydrogen chloride)	0.259
CC(=O)CCCCl + C#N (hydrogen cyanide) → CC(O)(C#N)CCCCl	-0.381
CC(=O)CCCCl + C (methane) → CCC(C)=O (2-butanone) + CCCl (chloroethane)	0.153
CC(=O)CCCCl + ClCl (chlorine) → CC(=O)CCC(Cl)Cl + Cl (hydrogen chloride)	-1.189